## Electron affinities of radicals (computed, isolated molecules, 298.15 K, ±0.6 kcal/mol)

radical: anion; electron affinity (kcal/mol)
CC(=O)[CH]Nc1cccc(C#N)c1: CC(=O)[CH-]Nc1cccc(C#N)c1; 44.7
[CH2]C(=O)CNc1cccc(C#N)c1: [CH2-]C(=O)CNc1cccc(C#N)c1; 59.8
CC(=O)C[N]c1cccc(C#N)c1: CC(=O)C[N-]c1cccc(C#N)c1; 59.9